Torsional energies (computed, gas phase, the rest relaxed at each angle, atoms numbered as in the SMILES, hydrogens last, from a machine-learned potential, ±0.4 kJ/mol)

FC(F)(F)c1ccc(C2CCC2)cc1

F1-C2-C5-C6 angle (degrees)	relative energy (kJ/mol)
0	0.2
30	0.0
60	0.1
90	0.0
120	0.1
150	0.0
180	0.1
210	0.0
240	0.1
270	0.0
300	0.1
330	0.0

CCC(=S)OC

C2-C3-O5-C6 angle (degrees)	relative energy (kJ/mol)
0	36.3
30	38.3
60	50.0
90	53.2
120	38.6
150	10.5
180	0.0
210	10.5
240	38.6
270	53.2
300	50.0
330	38.3

C=C(C)/C=C/S

C1-C2-C4-C5 angle (degrees)	relative energy (kJ/mol)
0	15.6
30	12.8
60	16.1
90	25.0
120	23.2
150	7.8
180	0.0
210	7.8
240	23.2
270	25.0
300	16.1
330	12.8

CC/C=C/N

C1-C2-C3-C4 angle (degrees)	relative energy (kJ/mol)
0	1.8
30	5.6
60	9.4
90	3.0
120	0.0
150	3.9
180	9.6
210	3.9
240	0.0
270	3.0
300	9.4
330	5.6

N[C@@H]1CCOC1=O

H8-N1-C2-C3 angle (degrees)	relative energy (kJ/mol)
0	9.8
30	3.6
60	0.0
90	3.0
120	3.6
150	0.7
180	4.5
210	13.9
240	20.0
270	16.3
300	12.5
330	12.3

C#C[C@@H](F)CC=C

C3-C5-C6-C7 angle (degrees)	relative energy (kJ/mol)
0	4.4
30	6.9
60	9.0
90	4.5
120	2.1
150	5.2
180	8.7
210	3.6
240	0.0
270	3.3
300	9.4
330	9.0